**Reaction enthalpies from bond strengths, calculated (gas phase, 298.15 K, bond dissociation enthalpies in kcal/mol, ±0.6 kcal/mol)**

CNC1(CC(N)=O)CCCC1N + methane, C → CCC(N)=O + CNC1CCCC1N
Broken: C-C in CNC1(CC(N)=O)CCCC1N 78.5, C-H in methane, C 104.7
Formed: C-C in CCC(N)=O 86.6, C-H in CNC1CCCC1N 88.9
ΔH = 183.2 - 175.5 = 7.7 kcal/mol

CS(=O)C1=CC1c1ccc(C#N)cc1 + hydrogen bromide, Br → N#Cc1ccc(Br)cc1 + CS(=O)C1=CC1
Broken: C-C in CS(=O)C1=CC1c1ccc(C#N)cc1 100.5, Br-H in hydrogen bromide, Br 87.2
Formed: C-Br in N#Cc1ccc(Br)cc1 81.7, C-H in CS(=O)C1=CC1 93.6
ΔH = 187.7 - 175.3 = 12.4 kcal/mol